Computed isomers of C12H15ClO3S (isolated molecules, 298.15 K, machine-learned potential, ±1.1 kJ/mol)

isomer: relative enthalpy (kJ/mol)
CCO[C@@H]1c2c(cccc2S(C)(=O)=O)C[C@@H]1Cl: 5.3
CCO[C@@H]1c2c(cccc2S(C)(=O)=O)C[C@H]1Cl: 0.0